**Heats of reaction (calculated, gas phase, 298.15 K, from a machine-learned potential, ±0.7 kcal/mol)**

reaction	ΔH (kcal/mol)	ΔG (kcal/mol)
NC(=O)CC(=O)C=CCBr + hydrogen ([H][H]) -> NC(=O)CC(=O)CCCBr	-29.7	-20.4
NC(=O)CC(=O)C=CCBr + hydrogen ([H][H]) -> NC(=O)CC(O)C=CCBr	-15.5	-6.6
NC(=O)CC(=O)C=CCBr + 1,3-butadiene (C=CC=C) -> NC(=O)CC(=O)C1CC=CCC1CBr	-40.5	-24.8
NC(=O)CC(=O)C=CCBr + methanol (CO) -> COC(O)(C=CCBr)CC(N)=O	-10.2	3.2
NC(=O)CC(=O)C=CCBr + water (O) -> NC(=O)CC(=O)CC(O)CBr	-11.5	0.9
NC(=O)CC(=O)C=CCBr + hydrogen chloride (Cl) -> NC(=O)CC(=O)C(Cl)CCBr	-11.9	-0.6
NC(=O)CC(=O)C=CCBr + hydrogen bromide (Br) -> NC(=O)CC(=O)CC(Br)CBr	-15.6	-4.1
NC(=O)CC(=O)C=CCBr + water (O) -> ammonia (N) + O=C(O)CC(=O)C=CCBr	3.7	3.9
NC(=O)CC(=O)C=CCC(F)(F)F + methylamine (CN) -> CN=C(C=CCC(F)(F)F)CC(N)=O + water (O)	-2.0	-0.7
NC(=O)CC(=O)C=CCC(F)(F)F + chlorine (ClCl) -> NC(=O)C(Cl)C(=O)C=CCC(F)(F)F + hydrogen chloride (Cl)	-24.1	-23.4
NC(=O)CC(=O)C=CCC(F)(F)F + hydrogen chloride (Cl) -> NC(=O)CC(=O)CC(Cl)CC(F)(F)F	-11.8	-0.2
NC(=O)CC(=O)C=CCC(F)(F)F + water (O) -> NC(=O)CC(=O)C(O)CCC(F)(F)F	-11.8	0.2
NC(=O)CC(=O)C=CCC(F)(F)F + water (O) -> NC(=O)CC(O)(O)C=CCC(F)(F)F	-6.8	5.1
NC(=O)CC(=O)C=CCC(F)(F)F + water (O) -> NC(=O)CC(=O)CC(O)CC(F)(F)F	-10.8	1.7
NC(=O)CC(=O)C=CCC(F)(F)F + methane (C) -> CCC(N)=O + O=CC=CCC(F)(F)F	8.8	5.2
NC(=O)CC(=O)C=CCC(F)(F)F + hydroxylamine (NO) -> NC(=O)CC(C=CCC(F)(F)F)=NO + water (O)	-13.4	-11.2
NC(=O)CC(=O)C=CCC=O + methanol (CO) -> COC(O)(C=CCC=O)CC(N)=O	-9.8	3.3
NC(=O)CC(=O)C=CCC=O + bromine (BrBr) -> NC(=O)CC(=O)C(Br)C(Br)CC=O	-23.1	-10.5
NC(=O)CC(=O)C=CCC=O + hydrogen bromide (Br) -> NC(=O)CC(=O)CC(Br)CC=O	-15.1	-3.7
NC(=O)CC(=O)C=CCC=O + methane (C) -> formaldehyde (C=O) + CCC=CC(=O)CC(N)=O	9.1	8.1
NC(=O)CC(=O)C=CCC=O + hydrogen ([H][H]) -> NC(=O)CC(=O)CCCC=O	-28.4	-19.4
NC(=O)CC(=O)C=CCC=O + chlorine (ClCl) -> NC(=O)CC(=O)C=CC(Cl)C=O + hydrogen chloride (Cl)	-25.8	-25.3
NC(=O)CC(=O)C=CCC=O + hydrogen bromide (Br) -> NC(=O)CC(=O)C(Br)CCC=O	-15.9	-4.8
NC(=O)CC(=O)C=CCC=O + hydrogen ([H][H]) -> NC(=O)CC(=O)C=CCCO	-19.7	-10.0
NC(=O)CC(=O)C=CCO + chlorine (ClCl) -> NC(=O)C(Cl)C(=O)C=CCO + hydrogen chloride (Cl)	-24.1	-23.4
NC(=O)CC(=O)C=CCO + methane (C) -> CC=CC(=O)CC(N)=O + methanol (CO)	4.1	2.0
NC(=O)CC(=O)C=CCO + methylamine (CN) -> CN=C(C=CCO)CC(N)=O + water (O)	-1.0	1.5
NC(=O)CC(=O)C=CCO + water (O) -> NC(=O)CC(=O)C(O)CCO	-11.8	0.8
NC(=O)CC(=O)C=CCO + hydrogen ([H][H]) -> NC(=O)CC(O)C=CCO	-14.2	-5.6
NC(=O)CC(=O)C=CCO + hydrogen bromide (Br) -> NC(=O)CC(=O)C(Br)CCO	-16.8	-5.3
NC(=O)CC(=O)C=CCO + hydrogen chloride (Cl) -> NC(=O)CC(=O)CC(Cl)CO	-15.4	-4.1
NC(=O)CC(=O)C=CCO -> NC(=O)CC(=O)C=CC=O + hydrogen ([H][H])	17.6	8.8
NC(=O)CC(=O)C=CC[N+](=O)[O-] + hydrogen cyanide (C#N) -> N#CC(O)(C=CC[N+](=O)[O-])CC(N)=O	-11.1	0.6
NC(=O)CC(=O)C=CC[N+](=O)[O-] + water (O) -> NC(=O)CC(=O)C(O)CC[N+](=O)[O-]	-13.1	-0.8
NC(=O)CC(=O)C=CC[N+](=O)[O-] + methylamine (CN) -> CN=C(C=CC[N+](=O)[O-])CC(N)=O + water (O)	-2.1	-0.8
NC(=O)CC(=O)C=CC[N+](=O)[O-] + chlorine (ClCl) -> NC(=O)CC(=O)C=CC(Cl)[N+](=O)[O-] + hydrogen chloride (Cl)	-23.2	-22.4
NC(=O)CC(=O)C=CC[N+](=O)[O-] + hydrogen bromide (Br) -> NC(=O)CC(=O)C(Br)CC[N+](=O)[O-]	-17.3	-5.9
NC(=O)CC(=O)C=CC[N+](=O)[O-] + hydrogen chloride (Cl) -> NC(=O)CC(=O)CC(Cl)C[N+](=O)[O-]	-14.7	-3.0
NC(=O)CC(=O)C=CC[N+](=O)[O-] + hydrogen ([H][H]) -> NC(=O)CC(O)C=CC[N+](=O)[O-]	-16.4	-7.7
NC(=O)CC(=O)C=CC[N+](=O)[O-] + 1,3-butadiene (C=CC=C) -> NC(=O)CC(=O)C1CC=CCC1C[N+](=O)[O-]	-42.7	-26.7
NC(=O)CC=CC(=O)CC(=O)O + methylamine (CN) -> CN=C(C=CCC(N)=O)CC(=O)O + water (O)	-2.7	-1.5
NC(=O)CC=CC(=O)CC(=O)O + methylamine (CN) -> CNC(=O)CC(=O)C=CCC(N)=O + water (O)	-10.5	-9.5
NC(=O)CC=CC(=O)CC(=O)O + water (O) -> NC(=O)CC=CC(O)(O)CC(=O)O	-5.2	5.9
NC(=O)CC=CC(=O)CC(=O)O + hydroxylamine (NO) -> NC(=O)CC=CC(CC(=O)O)=NO + water (O)	-10.7	-10.2
NC(=O)CC=CC(=O)CC(=O)O + hydrogen ([H][H]) -> NC(=O)CC=CC(O)CC(=O)O	-14.8	-4.9
NC(=O)CC=CC(=O)CC(=O)O + hydrogen chloride (Cl) -> NC(=O)CC(Cl)CC(=O)CC(=O)O	-13.4	-2.3
NC(=O)CC=CC(=O)CC(=O)O + hydrogen bromide (Br) -> NC(=O)CCC(Br)C(=O)CC(=O)O	-15.5	-4.5
NC(=O)CC=CC(=O)CC(=O)O + water (O) -> NC(=O)CC(O)CC(=O)CC(=O)O	-12.0	-0.1